# Tautomers, computed (isolated molecules, 298.15 K, ±3 kJ/mol)

{"tautomer_a": "COc1ccc2ccc(=N)[nH]c2c1", "tautomer_b": "COc1ccc2ccc(N)nc2c1", "delta_h_a_to_b_kj_per_mol": -41, "delta_g_a_to_b_kj_per_mol": -40}
{"tautomer_a": "COc1ccc2ccc(N=C(C)O)nc2c1", "tautomer_b": "COc1ccc2ccc(NC(C)=O)nc2c1", "delta_h_a_to_b_kj_per_mol": -22, "delta_g_a_to_b_kj_per_mol": -25}
{"tautomer_a": "C=C(O)N=c1ccc2ccc(OC)cc2[nH]1", "tautomer_b": "COc1ccc2ccc(NC(C)=O)nc2c1", "delta_h_a_to_b_kj_per_mol": -120, "delta_g_a_to_b_kj_per_mol": -124}
{"tautomer_a": "C=C(O)Nc1ccc2ccc(OC)cc2n1", "tautomer_b": "COc1ccc2ccc(NC(C)=O)nc2c1", "delta_h_a_to_b_kj_per_mol": -83, "delta_g_a_to_b_kj_per_mol": -86}
{"tautomer_a": "COc1ccc2ccc(=NC(C)=O)[nH]c2c1", "tautomer_b": "COc1ccc2ccc(NC(C)=O)nc2c1", "delta_h_a_to_b_kj_per_mol": -20, "delta_g_a_to_b_kj_per_mol": -22}
{"tautomer_a": "COc1ccc2c(n1)CC(=O)C=C2", "tautomer_b": "COc1ccc2ccc(O)cc2n1", "delta_h_a_to_b_kj_per_mol": -44, "delta_g_a_to_b_kj_per_mol": -41}
{"tautomer_a": "COc1ccc2ccc(=O)cc-2[nH]1", "tautomer_b": "COc1ccc2ccc(O)cc2n1", "delta_h_a_to_b_kj_per_mol": -83, "delta_g_a_to_b_kj_per_mol": -82}
{"tautomer_a": "COc1ccc2c(c1)=NC(=O)CC=2", "tautomer_b": "COc1ccc2ccc(O)nc2c1", "delta_h_a_to_b_kj_per_mol": -134, "delta_g_a_to_b_kj_per_mol": -130}
{"tautomer_a": "COc1ccc2ccc(=O)[nH]c2c1", "tautomer_b": "COc1ccc2ccc(O)nc2c1", "delta_h_a_to_b_kj_per_mol": 9, "delta_g_a_to_b_kj_per_mol": 10}
{"tautomer_a": "C=C(O)Oc1ccc2ccc(OC)nc2c1", "tautomer_b": "COc1ccc2ccc(OC(C)=O)cc2n1", "delta_h_a_to_b_kj_per_mol": -102, "delta_g_a_to_b_kj_per_mol": -104}
{"tautomer_a": "COc1ccc2c(c1)=NC(=S)CC=2", "tautomer_b": "COc1ccc2ccc(S)nc2c1", "delta_h_a_to_b_kj_per_mol": -148, "delta_g_a_to_b_kj_per_mol": -147}
{"tautomer_a": "COc1ccc2ccc(=S)[nH]c2c1", "tautomer_b": "COc1ccc2ccc(S)nc2c1", "delta_h_a_to_b_kj_per_mol": 7, "delta_g_a_to_b_kj_per_mol": 6}
{"tautomer_a": "CS(=O)(=O)c1ccc2ccc(=S)cc-2[nH]1", "tautomer_b": "CS(=O)(=O)c1ccc2ccc(S)cc2n1", "delta_h_a_to_b_kj_per_mol": -73, "delta_g_a_to_b_kj_per_mol": -75}
{"tautomer_a": "CS(=O)(=O)c1ccc2c(n1)CC(=S)C=C2", "tautomer_b": "CS(=O)(=O)c1ccc2ccc(S)cc2n1", "delta_h_a_to_b_kj_per_mol": -67, "delta_g_a_to_b_kj_per_mol": -68}
{"tautomer_a": "CS(=O)(=O)c1ccc2c(c1)=NC(=S)CC=2", "tautomer_b": "CS(=O)(=O)c1ccc2ccc(S)nc2c1", "delta_h_a_to_b_kj_per_mol": -167, "delta_g_a_to_b_kj_per_mol": -165}
{"tautomer_a": "CS(=O)(=O)c1ccc2ccc(=S)[nH]c2c1", "tautomer_b": "CS(=O)(=O)c1ccc2ccc(S)nc2c1", "delta_h_a_to_b_kj_per_mol": 7, "delta_g_a_to_b_kj_per_mol": 6}
{"tautomer_a": "C=C(O)c1ccc2ccc(SC)nc2c1", "tautomer_b": "CSc1ccc2ccc(C(C)=O)cc2n1", "delta_h_a_to_b_kj_per_mol": -52, "delta_g_a_to_b_kj_per_mol": -53}
{"tautomer_a": "CSc1ccc2ccc(C(=N)O)cc2n1", "tautomer_b": "CSc1ccc2ccc(C(N)=O)cc2n1", "delta_h_a_to_b_kj_per_mol": -49, "delta_g_a_to_b_kj_per_mol": -50}
{"tautomer_a": "CSc1ccc2ccc(C(=N)O)nc2c1", "tautomer_b": "CSc1ccc2ccc(C(N)=O)nc2c1", "delta_h_a_to_b_kj_per_mol": -46, "delta_g_a_to_b_kj_per_mol": -49}
{"tautomer_a": "C=C1C=Cc2ccc(SC)cc2N1", "tautomer_b": "CSc1ccc2ccc(C)nc2c1", "delta_h_a_to_b_kj_per_mol": -71, "delta_g_a_to_b_kj_per_mol": -72}